# Computed geometry and vibrations of O=CN(CCl)CCC(=O)O, C5H8ClNO3 (isolated molecules, Å, at the energy minimum)

Frequencies (harmonic, cm-1): 46, 49, 72, 108, 123, 190, 270, 301, 321, 407, 433, 513, 552, 620, 665, 689, 702, 807, 841, 962, 978, 1021, 1028, 1080, 1170, 1194, 1222, 1267, 1317, 1331, 1357, 1410, 1425, 1433, 1457, 1468, 1487, 1507, 1756, 1807, 3000, 3065, 3080, 3118, 3118, 3140, 3197, 3769
Zero-point energy: 87.0 kcal/mol
Entropy at 298.15 K (vibrations below 60 cm^-1 counted as 60): 432.2 J/(mol K)
Rotational constants (GHz): 1.594, 0.693, 0.539

18
O=CN(CCl)CCC(=O)O C5H8ClNO3
O 1.939 -1.726 -0.744
C 1.947 -0.517 -0.657
N 1.045 0.198 0.075
C 1.211 1.594 0.245
Cl 2.106 2.007 1.767
C 0.110 -0.532 0.922
C -1.040 -1.121 0.126
C -1.944 -0.068 -0.445
O -1.872 1.116 -0.227
O -2.884 -0.600 -1.245
H 2.675 0.119 -1.180
H 1.799 2.001 -0.570
H 0.250 2.087 0.319
H -0.256 0.158 1.678
H 0.651 -1.338 1.414
H -0.665 -1.746 -0.683
H -1.646 -1.768 0.763
H -3.428 0.134 -1.557